# Conformers, calculated (isolated molecules, atoms numbered as in the SMILES, hydrogens last, machine-learned potential, ±0.1 kcal/mol)

## C=C[C@H](C[C@@H](C=C)C1CC1)OC

conformer,shape,relative energy (kcal/mol)
1,C1-C2-C3-C4 104°; C2-C3-C4-C5 176°; C3-C4-C5-C6 179°; C4-C5-C6-C7 -117°; C4-C5-C8-C9 93°,0.00
2,C1-C2-C3-C4 -120°; C2-C3-C4-C5 64°; C3-C4-C5-C6 62°; C4-C5-C6-C7 -125°; C4-C5-C8-C9 -86°,0.56
3,C1-C2-C3-C4 -109°; C2-C3-C4-C5 68°; C3-C4-C5-C6 66°; C4-C5-C6-C7 -122°; C4-C5-C8-C9 84°,1.42
4,C1-C2-C3-C4 -119°; C2-C3-C4-C5 63°; C3-C4-C5-C6 66°; C4-C5-C6-C7 22°; C4-C5-C8-C9 -150°,1.62
5,C1-C2-C3-C4 -120°; C2-C3-C4-C5 154°; C3-C4-C5-C6 -70°; C4-C5-C6-C7 -7°; C4-C5-C8-C9 151°,2.06

## CC(=O)Oc1ccc([C@H]2CO2)cc1

conformer,shape,relative energy (kcal/mol)
1,C1-C2-O4-C5 179°; C2-O4-C5-C6 -76°; C7-C8-C9-C10 129°,0.00
2,C1-C2-O4-C5 180°; C2-O4-C5-C6 -128°; C7-C8-C9-C10 -53°,0.08
3,C1-C2-O4-C5 -1°; C2-O4-C5-C6 92°; C7-C8-C9-C10 130°,3.76
4,C1-C2-O4-C5 1°; C2-O4-C5-C6 89°; C7-C8-C9-C10 -50°,3.91